**Computed bond strengths (isolated molecules, 298.15 K, from a machine-learned potential, ±1.8 kJ/mol)**

C=C(O)CC(=O)O

{"bond": "C-H", "radicals_formed": "C=C(O)[CH]C(=O)O + [H] (hydrogen atom)", "bond_dissociation_enthalpy_kj_per_mol": 329}
{"bond": "C-C", "radicals_formed": "[CH2]C(=C)O + O=[C]O", "bond_dissociation_enthalpy_kj_per_mol": 338}
{"bond": "O-H", "radicals_formed": "C=C([O])CC(=O)O + [H] (hydrogen atom)", "bond_dissociation_enthalpy_kj_per_mol": 362}
{"bond": "C-C", "radicals_formed": "C=[C]O + [CH2]C(=O)O", "bond_dissociation_enthalpy_kj_per_mol": 411}
{"bond": "C-O", "radicals_formed": "C=C(O)C[C]=O + [OH] (hydroxyl radical)", "bond_dissociation_enthalpy_kj_per_mol": 463}
{"bond": "O-H", "radicals_formed": "C=C(O)CC([O])=O + [H] (hydrogen atom)", "bond_dissociation_enthalpy_kj_per_mol": 465}
{"bond": "C-O", "radicals_formed": "C=[C]CC(=O)O + [OH] (hydroxyl radical)", "bond_dissociation_enthalpy_kj_per_mol": 466}
{"bond": "C-H", "radicals_formed": "[CH]=C(O)CC(=O)O + [H] (hydrogen atom)", "bond_dissociation_enthalpy_kj_per_mol": 482}

C=C(O)CC(=O)OC

{"bond": "C-C", "radicals_formed": "[CH2]C(=C)O + CO[C]=O", "bond_dissociation_enthalpy_kj_per_mol": 344}
{"bond": "C-H", "radicals_formed": "C=C(O)[CH]C(=O)OC + [H] (hydrogen atom)", "bond_dissociation_enthalpy_kj_per_mol": 347}
{"bond": "O-H", "radicals_formed": "C=C([O])CC(=O)OC + [H] (hydrogen atom)", "bond_dissociation_enthalpy_kj_per_mol": 363}
{"bond": "C-O", "radicals_formed": "C=C(O)CC([O])=O + [CH3] (methyl radical)", "bond_dissociation_enthalpy_kj_per_mol": 375}
{"bond": "C-C", "radicals_formed": "C=[C]O + [CH2]C(=O)OC", "bond_dissociation_enthalpy_kj_per_mol": 413}
{"bond": "C-H", "radicals_formed": "[CH2]OC(=O)CC(=C)O + [H] (hydrogen atom)", "bond_dissociation_enthalpy_kj_per_mol": 419}
{"bond": "C-O", "radicals_formed": "C=C(O)C[C]=O + C[O] (methoxy radical)", "bond_dissociation_enthalpy_kj_per_mol": 427}
{"bond": "C-O", "radicals_formed": "C=[C]CC(=O)OC + [OH] (hydroxyl radical)", "bond_dissociation_enthalpy_kj_per_mol": 468}
{"bond": "C-H", "radicals_formed": "[CH]=C(O)CC(=O)OC + [H] (hydrogen atom)", "bond_dissociation_enthalpy_kj_per_mol": 482}

C=C(O)CC(C)=O

{"bond": "C-C", "radicals_formed": "[CH2]C(=C)O + C[C]=O (acetyl radical)", "bond_dissociation_enthalpy_kj_per_mol": 302}
{"bond": "C-H", "radicals_formed": "C=C(O)[CH]C(C)=O + [H] (hydrogen atom)", "bond_dissociation_enthalpy_kj_per_mol": 323}
{"bond": "O-H", "radicals_formed": "C=C([O])CC(C)=O + [H] (hydrogen atom)", "bond_dissociation_enthalpy_kj_per_mol": 360}
{"bond": "C-C", "radicals_formed": "C=C(O)C[C]=O + [CH3] (methyl radical)", "bond_dissociation_enthalpy_kj_per_mol": 362}
{"bond": "C-H", "radicals_formed": "[CH2]C(=O)CC(=C)O + [H] (hydrogen atom)", "bond_dissociation_enthalpy_kj_per_mol": 402}
{"bond": "C-C", "radicals_formed": "C=[C]O + [CH2]C(C)=O", "bond_dissociation_enthalpy_kj_per_mol": 406}
{"bond": "C-O", "radicals_formed": "C=[C]CC(C)=O + [OH] (hydroxyl radical)", "bond_dissociation_enthalpy_kj_per_mol": 465}
{"bond": "C-H", "radicals_formed": "[CH]=C(O)CC(C)=O + [H] (hydrogen atom)", "bond_dissociation_enthalpy_kj_per_mol": 482}

C=C(O)CC1CC1

{"bond": "O-H", "radicals_formed": "C=C([O])CC1CC1 + [H] (hydrogen atom)", "bond_dissociation_enthalpy_kj_per_mol": 357}
{"bond": "C-C", "radicals_formed": "[CH2]C(=C)O + [CH]1CC1", "bond_dissociation_enthalpy_kj_per_mol": 362}
{"bond": "C-H", "radicals_formed": "C=C(O)[CH]C1CC1 + [H] (hydrogen atom)", "bond_dissociation_enthalpy_kj_per_mol": 363}
{"bond": "C-C", "radicals_formed": "C=[C]O + [CH2]C1CC1", "bond_dissociation_enthalpy_kj_per_mol": 415}
{"bond": "C-H", "radicals_formed": "C=C(O)C[C]1CC1 + [H] (hydrogen atom)", "bond_dissociation_enthalpy_kj_per_mol": 446}
{"bond": "C-H", "radicals_formed": "C=C(O)CC1[CH]C1 + [H] (hydrogen atom)", "bond_dissociation_enthalpy_kj_per_mol": 455}
{"bond": "C-O", "radicals_formed": "C=[C]CC1CC1 + [OH] (hydroxyl radical)", "bond_dissociation_enthalpy_kj_per_mol": 459}
{"bond": "C-H", "radicals_formed": "[CH]=C(O)CC1CC1 + [H] (hydrogen atom)", "bond_dissociation_enthalpy_kj_per_mol": 475}

C=C(O)CC1CCC1

{"bond": "C-C", "radicals_formed": "[CH2]C(=C)O + [CH]1CCC1", "bond_dissociation_enthalpy_kj_per_mol": 329}
{"bond": "O-H", "radicals_formed": "C=C([O])CC1CCC1 + [H] (hydrogen atom)", "bond_dissociation_enthalpy_kj_per_mol": 357}
{"bond": "C-H", "radicals_formed": "C=C(O)[CH]C1CCC1 + [H] (hydrogen atom)", "bond_dissociation_enthalpy_kj_per_mol": 368}
{"bond": "C-H", "radicals_formed": "C=C(O)C[C]1CCC1 + [H] (hydrogen atom)", "bond_dissociation_enthalpy_kj_per_mol": 413}
{"bond": "C-H", "radicals_formed": "C=C(O)CC1C[CH]C1 + [H] (hydrogen atom)", "bond_dissociation_enthalpy_kj_per_mol": 418}
{"bond": "C-H", "radicals_formed": "C=C(O)CC1[CH]CC1 + [H] (hydrogen atom)", "bond_dissociation_enthalpy_kj_per_mol": 420}
{"bond": "C-C", "radicals_formed": "C=[C]O + [CH2]C1CCC1", "bond_dissociation_enthalpy_kj_per_mol": 423}
{"bond": "C-O", "radicals_formed": "C=[C]CC1CCC1 + [OH] (hydroxyl radical)", "bond_dissociation_enthalpy_kj_per_mol": 458}
{"bond": "C-H", "radicals_formed": "[CH]=C(O)CC1CCC1 + [H] (hydrogen atom)", "bond_dissociation_enthalpy_kj_per_mol": 474}

C=C(O)CC1CO1

{"bond": "C-C", "radicals_formed": "[CH2]C(=C)O + [CH]1CO1", "bond_dissociation_enthalpy_kj_per_mol": 358}
{"bond": "O-H", "radicals_formed": "C=C([O])CC1CO1 + [H] (hydrogen atom)", "bond_dissociation_enthalpy_kj_per_mol": 361}
{"bond": "C-H", "radicals_formed": "C=C(O)[CH]C1CO1 + [H] (hydrogen atom)", "bond_dissociation_enthalpy_kj_per_mol": 374}
{"bond": "C-C", "radicals_formed": "C=[C]O + [CH2]C1CO1", "bond_dissociation_enthalpy_kj_per_mol": 423}
{"bond": "C-H", "radicals_formed": "C=C(O)C[C]1CO1 + [H] (hydrogen atom)", "bond_dissociation_enthalpy_kj_per_mol": 431}
{"bond": "C-H", "radicals_formed": "C=C(O)CC1[CH]O1 + [H] (hydrogen atom)", "bond_dissociation_enthalpy_kj_per_mol": 439}
{"bond": "C-O", "radicals_formed": "C=[C]CC1CO1 + [OH] (hydroxyl radical)", "bond_dissociation_enthalpy_kj_per_mol": 467}
{"bond": "C-H", "radicals_formed": "[CH]=C(O)CC1CO1 + [H] (hydrogen atom)", "bond_dissociation_enthalpy_kj_per_mol": 481}

C=C(O)CC=O

{"bond": "C-C", "radicals_formed": "[CH2]C(=C)O + [CH]=O (formyl radical)", "bond_dissociation_enthalpy_kj_per_mol": 297}
{"bond": "C-H", "radicals_formed": "C=C(O)[CH]C=O + [H] (hydrogen atom)", "bond_dissociation_enthalpy_kj_per_mol": 317}
{"bond": "O-H", "radicals_formed": "C=C([O])CC=O + [H] (hydrogen atom)", "bond_dissociation_enthalpy_kj_per_mol": 358}
{"bond": "C-H", "radicals_formed": "C=C(O)C[C]=O + [H] (hydrogen atom)", "bond_dissociation_enthalpy_kj_per_mol": 377}
{"bond": "C-C", "radicals_formed": "C=[C]O + [CH2]C=O", "bond_dissociation_enthalpy_kj_per_mol": 395}
{"bond": "C-O", "radicals_formed": "C=[C]CC=O + [OH] (hydroxyl radical)", "bond_dissociation_enthalpy_kj_per_mol": 461}
{"bond": "C-H", "radicals_formed": "[CH]=C(O)CC=O + [H] (hydrogen atom)", "bond_dissociation_enthalpy_kj_per_mol": 478}

C=C(O)CCC#N

{"bond": "C-C", "radicals_formed": "[CH2]C(=C)O + [CH2]C#N", "bond_dissociation_enthalpy_kj_per_mol": 298}
{"bond": "O-H", "radicals_formed": "C=C([O])CCC#N + [H] (hydrogen atom)", "bond_dissociation_enthalpy_kj_per_mol": 354}
{"bond": "C-H", "radicals_formed": "C=C(O)[CH]CC#N + [H] (hydrogen atom)", "bond_dissociation_enthalpy_kj_per_mol": 379}
{"bond": "C-H", "radicals_formed": "C=C(O)C[CH]C#N + [H] (hydrogen atom)", "bond_dissociation_enthalpy_kj_per_mol": 391}
{"bond": "C-C", "radicals_formed": "C=[C]O + [CH2]CC#N", "bond_dissociation_enthalpy_kj_per_mol": 431}
{"bond": "C-O", "radicals_formed": "C=[C]CCC#N + [OH] (hydroxyl radical)", "bond_dissociation_enthalpy_kj_per_mol": 462}
{"bond": "C-H", "radicals_formed": "[CH]=C(O)CCC#N + [H] (hydrogen atom)", "bond_dissociation_enthalpy_kj_per_mol": 476}
{"bond": "C-C", "radicals_formed": "[CH2]CC(=C)O + [C]#N", "bond_dissociation_enthalpy_kj_per_mol": 508}